## Isomers (calculated, isolated molecules, 298.15 K, ±0.2 kcal/mol)

### C6H11NO3S

isomer,enthalpy above the lowest of these (kcal/mol)
CC[C@H]1C(=O)N[C@H]1S(C)(=O)=O,2.9
CC[C@H]1C(=O)N[C@@H]1S(C)(=O)=O,0.0

### C5H9BrOS

isomer,enthalpy above the lowest of these (kcal/mol)
S[C@H](Br)CC[C@@H]1CO1,0.0
S[C@H](Br)CC[C@H]1CO1,0.0

### C8H10O3

isomer,enthalpy above the lowest of these (kcal/mol)
OCC/C(O)=C/c1ccco1,0.0
OCC/C(O)=C\c1ccco1,3.6